Heats of reaction, calculated (isolated molecules, 298.15 K, ±0.6 kcal/mol):

reaction: type; ΔH (kcal/mol)
C=CCCSCC=C + [H][H] (hydrogen) = C=CCSCCCC: hydrogenation of the C=C bond; -29.8
C=CCCSCC=C + BrBr (bromine) = C=CCCSCC(Br)CBr: addition of bromine to the C=C bond; -27.3